Calculated geometry and vibrations (isolated molecules, Å, at the energy minimum)

**O=C(O)[C@@H]1[C@H]2[C@@H](Br)[C@@H]12, C5H5BrO2**

Frequencies (harmonic, cm-1): 58, 99, 166, 203, 355, 403, 438, 614, 621, 674, 740, 748, 821, 850, 932, 1005, 1006, 1080, 1100, 1148, 1174, 1179, 1216, 1289, 1342, 1366, 1457, 1813, 3164, 3205, 3258, 3268, 3769
Zero-point energy: 242.6 kJ/mol
Entropy at 298.15 K (vibrations below 60 cm^-1 counted as 60): 374.1 J/(mol K)
Rotational constants (GHz): 4.210, 0.615, 0.558

13
O=C(O)[C@@H]1[C@H]2[C@@H](Br)[C@@H]12
O 0.0876 2.2841 0.3024
C 0.1658 1.3038 0.9965
O 0.3519 1.3518 2.3257
C 0.0702 -0.0986 0.5028
C 0.6297 -0.3279 -0.8663
C -0.2060 -1.4708 -1.2620
Br -0.1112 -3.1948 -0.3539
C -0.8553 -0.2994 -0.6562
H 0.4015 2.2873 2.5604
H 0.1610 -0.8758 1.2509
H 1.2651 0.3175 -1.4453
H -0.3583 -1.6497 -2.3152
H -1.6019 0.3723 -1.0397

**O=C(O)[C@H]1[C@@H]2[C@@H](c3ccc(C(F)(F)F)cc3)[C@H]12, C12H9F3O2**

Frequencies (harmonic, cm-1): 6, 35, 49, 51, 86, 150, 155, 195, 206, 239, 301, 354, 381, 409, 417, 436, 491, 524, 584, 607, 620, 628, 646, 657, 694, 748, 771, 775, 844, 851, 857, 876, 892, 911, 979, 994, 994, 1036, 1061, 1074, 1075, 1092, 1131, 1132, 1140, 1166, 1177, 1206, 1207, 1231, 1244, 1304, 1327, 1344, 1346, 1359, 1405, 1454, 1469, 1564, 1630, 1671, 1812, 3096, 3138, 3185, 3186, 3211, 3212, 3258, 3269, 3768
Zero-point energy: 492.8 kJ/mol
Entropy at 298.15 K (vibrations below 60 cm^-1 counted as 60): 510.0 J/(mol K)
Rotational constants (GHz): 1.775, 0.155, 0.147

26
O=C(O)[C@H]1[C@@H]2[C@@H](c3ccc(C(F)(F)F)cc3)[C@H]12
O -0.0915 3.9200 2.2703
C -1.2326 3.7299 1.9363
O -2.2359 4.5773 2.2292
C -1.7150 2.5570 1.1608
C -0.7369 2.0053 0.1713
C -1.2546 0.6007 0.1133
C -0.3294 -0.4743 -0.3281
C -0.8272 -1.5522 -1.0577
C 0.0127 -2.5719 -1.4854
C 1.3671 -2.5187 -1.1813
C 2.2891 -3.5874 -1.6847
F 3.3299 -3.7771 -0.8665
F 2.7952 -3.2774 -2.8882
F 1.6671 -4.7635 -1.8195
C 1.8799 -1.4496 -0.4538
C 1.0346 -0.4348 -0.0298
C -0.9909 1.2743 1.4259
H -1.8396 5.3045 2.7262
H -2.7763 2.5458 0.9393
H 0.1665 2.4437 -0.2121
H -2.2902 0.4526 -0.1827
H -1.8825 -1.5938 -1.2912
H -0.3833 -3.4055 -2.0464
H 2.9329 -1.4145 -0.2159
H 1.4396 0.3919 0.5383
H -0.3287 1.0177 2.2326